# Effects of one substituent (computed, gas phase, 298.15 K, machine-learned potential, ±2 kJ/mol)

## Bond dissociation enthalpy

substituent,molecule,product,bond dissociation enthalpy (kJ/mol)
2-furyl,N=C(CC1CCC1)OCc1ccco1,N=[C]OCc1ccco1 + [CH2]C1CCC1,393.5
methoxycarbonyl,COC(=O)COC(=N)CC1CCC1,COC(=O)CO[C]=N + [CH2]C1CCC1,401.4
bromo,N=C(CC1CCC1)OCBr,N=[C]OCBr + [CH2]C1CCC1,393.1
carboxy,N=C(CC1CCC1)OCC(=O)O,N=[C]OCC(=O)O + [CH2]C1CCC1,401.2
4-methoxyphenyl,COc1ccc(COC(=N)CC2CCC2)cc1,COc1ccc(CO[C]=N)cc1 + [CH2]C1CCC1,393.9

substituent,molecule,product,bond dissociation enthalpy (kJ/mol)
cyclobutyl,C1CC(CSCC2CC2)C1,[S]CC1CCC1 + [CH2]C1CC1,297.6
trifluoromethyl,FC(F)(F)CSCC1CC1,FC(F)(F)C[S] + [CH2]C1CC1,304.4
ethynyl,C#CCSCC1CC1,C#CC[S] + [CH2]C1CC1,307.8
aminomethyl,NCCSCC1CC1,NCC[S] + [CH2]C1CC1,295.0
acetyl,CC(=O)CSCC1CC1,CC(=O)C[S] + [CH2]C1CC1,308.7

## Deprotonation enthalpy

substituent,molecule,product,deprotonation enthalpy (kJ/mol)
nitro,O=C(NC([N+](=O)[O-])C(F)(F)F)c1ccccc1,O=C(N[C-]([N+](=O)[O-])C(F)(F)F)c1ccccc1,1392.8
carbamoyl,NC(=O)C(NC(=O)c1ccccc1)C(F)(F)F,NC(=O)[C-](NC(=O)c1ccccc1)C(F)(F)F,1462.8
acetyl,CC(=O)C(NC(=O)c1ccccc1)C(F)(F)F,CC(=O)[C-](NC(=O)c1ccccc1)C(F)(F)F,1434.4
methoxycarbonyl,COC(=O)C(NC(=O)c1ccccc1)C(F)(F)F,COC(=O)[C-](NC(=O)c1ccccc1)C(F)(F)F,1442.6
methylsulfonyl,CS(=O)(=O)C(NC(=O)c1ccccc1)C(F)(F)F,CS(=O)(=O)[C-](NC(=O)c1ccccc1)C(F)(F)F,1425.3